Computed positions (Å) and forces (eV/Å, ±0.009), one bond to hydrogen stretched or pressed. Atoms in the order of the SMILES, hydrogens last

| molecule | bond | relaxed length (Å) | length (Å) | force on H, away from its neighbour (eV/Å) | energy above the relaxed shape (eV) |
| --- | --- | --- | --- | --- | --- |
| CC(=O)NCC(=O)/C=C/N | C1–H11 | 1.09 | 1.20 | -2.68 | 0.16 |
| CC(C)[C@@](O)(C#N)CCC#N | C9–H23 | 1.08 | 1.20 | -2.64 | 0.16 |

CC(=O)NCC(=O)/C=C/N:

atom x y z Fx Fy Fz
C1 3.20 -2.41 0.00 -0.94 -0.74 -2.08
C2 2.43 -1.30 0.66 -0.15 0.06 -0.10
O3 2.80 -0.76 1.69 0.05 -0.05 -0.01
N4 1.28 -0.94 0.04 0.02 -0.02 0.02
C5 0.44 0.09 0.57 0.01 0.01 0.01
C6 -0.76 0.29 -0.33 0.00 0.00 0.00
O7 -0.89 -0.39 -1.34 0.00 -0.01 -0.01
C8 -1.69 1.32 0.08 0.01 0.01 0.02
C9 -2.79 1.56 -0.67 0.00 -0.01 -0.03
N10 -3.77 2.46 -0.40 -0.04 0.04 0.00
H11 2.73 -2.77 -1.04 1.08 0.79 2.32
H12 4.22 -2.07 -0.17 -0.02 -0.02 -0.08
H13 3.25 -3.26 0.69 -0.04 -0.03 -0.08
H14 0.96 -1.38 -0.81 0.01 0.00 0.00
H15 0.99 1.03 0.67 -0.01 0.00 0.00
H16 0.09 -0.16 1.58 0.00 0.00 0.00
H17 -1.49 1.88 0.99 0.00 -0.01 -0.01
H18 -2.93 0.97 -1.56 0.00 0.01 0.01
H19 -4.45 2.68 -1.10 0.03 -0.01 0.03
H20 -3.65 3.12 0.35 0.00 -0.02 -0.03

CC(C)[C@@](O)(C#N)CCC#N:

atom x y z Fx Fy Fz
C1 2.04 -0.26 -0.74 -0.02 0.00 -0.03
C2 0.61 -0.77 -0.95 0.00 -0.01 0.04
C3 0.28 -0.80 -2.44 0.01 0.00 0.01
C4 -0.42 0.07 -0.17 0.01 0.01 -0.04
O5 -0.48 1.41 -0.63 -0.01 -0.01 -0.01
C6 -1.75 -0.57 -0.34 -0.03 -0.02 0.00
N7 -2.79 -1.07 -0.47 0.03 0.01 0.00
C8 -0.09 0.16 1.31 -0.13 -0.06 0.01
C9 -1.18 0.88 2.11 -2.03 -1.18 -0.09
C10 -0.80 0.99 3.52 -0.10 -0.05 -0.10
N11 -0.47 1.05 4.62 0.01 0.01 0.03
H12 2.38 -0.39 0.28 0.00 0.00 0.01
H13 2.72 -0.80 -1.39 0.00 0.00 0.00
H14 2.10 0.80 -0.99 0.00 -0.01 0.01
H15 0.54 -1.78 -0.56 0.00 0.01 -0.01
H16 0.44 0.18 -2.90 0.00 0.01 -0.01
H17 0.94 -1.50 -2.95 0.00 0.00 0.00
H18 -0.75 -1.12 -2.63 -0.01 0.00 0.00
H19 -0.74 1.41 -1.56 0.00 0.00 0.02
H20 0.84 0.70 1.41 0.02 0.03 0.01
H21 0.05 -0.85 1.71 0.01 0.00 0.00
H22 -1.33 1.89 1.71 -0.09 -0.04 -0.01
H23 -2.23 0.30 2.04 2.30 1.29 0.17